Conformers, calculated (gas phase, atoms numbered as in the SMILES, hydrogens last, ±0.1 kcal/mol):

NC/C(=N/O)c1ccc(F)cc1:

{"conformer": "1", "shape": "H13-N1-C2-C3 58°; N1-C2-C3-N4 118°; C3-N4-O5-H17 -177°; C2-C3-C6-C7 -45°", "energy_above_the_lowest_kcal_per_mol": 0.00}
{"conformer": "2", "shape": "H13-N1-C2-C3 56°; N1-C2-C3-N4 -2°; C3-N4-O5-H17 -177°; C2-C3-C6-C7 -50°", "energy_above_the_lowest_kcal_per_mol": 0.41}
{"conformer": "3", "shape": "H13-N1-C2-C3 -69°; N1-C2-C3-N4 117°; C3-N4-O5-H17 -176°; C2-C3-C6-C7 -46°", "energy_above_the_lowest_kcal_per_mol": 1.21}
{"conformer": "4", "shape": "H13-N1-C2-C3 65°; N1-C2-C3-N4 123°; C3-N4-O5-H17 -177°; C2-C3-C6-C7 133°", "energy_above_the_lowest_kcal_per_mol": 1.36}

COC[C@@H]1C[C@@H]1C(C)(C)C:

{"conformer": "1", "shape": "C1-O2-C3-C4 176°; O2-C3-C4-C5 143°; C5-C6-C7-C8 -41°", "energy_above_the_lowest_kcal_per_mol": 0.00}
{"conformer": "2", "shape": "C1-O2-C3-C4 64°; O2-C3-C4-C5 137°; C5-C6-C7-C8 -41°", "energy_above_the_lowest_kcal_per_mol": 0.63}
{"conformer": "3", "shape": "C1-O2-C3-C4 179°; O2-C3-C4-C5 -96°; C5-C6-C7-C8 83°", "energy_above_the_lowest_kcal_per_mol": 1.64}
{"conformer": "4", "shape": "C1-O2-C3-C4 69°; O2-C3-C4-C5 -101°; C5-C6-C7-C8 85°", "energy_above_the_lowest_kcal_per_mol": 1.92}